**Calculated conformers (isolated molecules, atoms numbered as in the SMILES, hydrogens last, from a machine-learned potential, ±0.004 eV)**

N#Cc1ccc(BCN)cc1:

{"conformer": "1", "shape": "C5-C6-B7-C8 10°; C6-B7-C8-N9 9°; B7-C8-N9-H17 63°", "energy_above_the_lowest_ev": 0.000}
{"conformer": "2", "shape": "C5-C6-B7-C8 2°; C6-B7-C8-N9 -170°; B7-C8-N9-H17 -166°", "energy_above_the_lowest_ev": 0.026}
{"conformer": "3", "shape": "C5-C6-B7-C8 -1°; C6-B7-C8-N9 -178°; B7-C8-N9-H17 -56°", "energy_above_the_lowest_ev": 0.098}

N#Cc1ccc(BCO)cc1:

{"conformer": "1", "shape": "C5-C6-B7-C8 0°; C6-B7-C8-O9 0°; B7-C8-O9-H17 -179°", "energy_above_the_lowest_ev": 0.000}
{"conformer": "2", "shape": "C5-C6-B7-C8 0°; C6-B7-C8-O9 180°; B7-C8-O9-H17 -179°", "energy_above_the_lowest_ev": 0.083}
{"conformer": "3", "shape": "C5-C6-B7-C8 13°; C6-B7-C8-O9 6°; B7-C8-O9-H17 67°", "energy_above_the_lowest_ev": 0.084}
{"conformer": "4", "shape": "C5-C6-B7-C8 180°; C6-B7-C8-O9 178°; B7-C8-O9-H17 7°", "energy_above_the_lowest_ev": 0.091}

N#Cc1ccc(BCOC(F)(F)F)cc1:

{"conformer": "1", "shape": "C5-C6-B7-C8 177°; C6-B7-C8-O9 1°; B7-C8-O9-C10 -177°; C8-O9-C10-F11 -180°", "energy_above_the_lowest_ev": 0.000}
{"conformer": "2", "shape": "C5-C6-B7-C8 0°; C6-B7-C8-O9 -180°; B7-C8-O9-C10 180°; C8-O9-C10-F11 180°", "energy_above_the_lowest_ev": 0.049}
{"conformer": "3", "shape": "C5-C6-B7-C8 176°; C6-B7-C8-O9 170°; B7-C8-O9-C10 -82°; C8-O9-C10-F11 -66°", "energy_above_the_lowest_ev": 0.096}

N#Cc1ccc(BCc2ccc(N)cc2)cc1:

{"conformer": "1", "shape": "C5-C6-B7-C8 169°; C6-B7-C8-C9 -94°; B7-C8-C9-C10 89°; C11-C12-N13-H25 -26°", "energy_above_the_lowest_ev": 0.000}
{"conformer": "2", "shape": "C5-C6-B7-C8 -15°; C6-B7-C8-C9 -94°; B7-C8-C9-C10 90°; C11-C12-N13-H25 27°", "energy_above_the_lowest_ev": 0.002}
{"conformer": "3", "shape": "C5-C6-B7-C8 166°; C6-B7-C8-C9 -93°; B7-C8-C9-C10 -87°; C11-C12-N13-H25 -158°", "energy_above_the_lowest_ev": 0.002}
{"conformer": "4", "shape": "C5-C6-B7-C8 -179°; C6-B7-C8-C9 158°; B7-C8-C9-C10 86°; C11-C12-N13-H25 -156°", "energy_above_the_lowest_ev": 0.087}

N#Cc1ccc(CBC(F)(F)F)cc1:

{"conformer": "1", "shape": "C5-C6-C7-B8 92°; C6-C7-B8-C9 -92°; C7-B8-C9-F10 -116°", "energy_above_the_lowest_ev": 0.000}
{"conformer": "2", "shape": "C5-C6-C7-B8 88°; C6-C7-B8-C9 180°; C7-B8-C9-F10 1°", "energy_above_the_lowest_ev": 0.063}
{"conformer": "3", "shape": "C5-C6-C7-B8 89°; C6-C7-B8-C9 1°; C7-B8-C9-F10 59°", "energy_above_the_lowest_ev": 0.101}

NBCCCO:

{"conformer": "1", "shape": "H7-N1-B2-C3 -180°; N1-B2-C3-C4 -1°; B2-C3-C4-C5 -176°; C3-C4-C5-O6 -63°; C4-C5-O6-H16 63°", "energy_above_the_lowest_ev": 0.000}
{"conformer": "2", "shape": "H7-N1-B2-C3 179°; N1-B2-C3-C4 3°; B2-C3-C4-C5 -178°; C3-C4-C5-O6 65°; C4-C5-O6-H16 -176°", "energy_above_the_lowest_ev": 0.014}
{"conformer": "3", "shape": "H7-N1-B2-C3 -1°; N1-B2-C3-C4 120°; B2-C3-C4-C5 -62°; C3-C4-C5-O6 -60°; C4-C5-O6-H16 -178°", "energy_above_the_lowest_ev": 0.033}
{"conformer": "4", "shape": "H7-N1-B2-C3 0°; N1-B2-C3-C4 -127°; B2-C3-C4-C5 -179°; C3-C4-C5-O6 -63°; C4-C5-O6-H16 180°", "energy_above_the_lowest_ev": 0.038}
{"conformer": "5", "shape": "H7-N1-B2-C3 -178°; N1-B2-C3-C4 -134°; B2-C3-C4-C5 65°; C3-C4-C5-O6 -178°; C4-C5-O6-H16 -56°", "energy_above_the_lowest_ev": 0.042}